Electron affinities of radicals (calculated, isolated molecules, 298.15 K, from a machine-learned potential, ±2 kJ/mol)

{"radical": "[CH2]C(=O)C(C)CCl", "anion": "[CH2-]C(=O)C(C)CCl", "electron_affinity_kj_per_mol": 213}
{"radical": "C#Cc1ccc(C([NH])=O)cn1", "anion": "C#Cc1ccc(C([NH-])=O)cn1", "electron_affinity_kj_per_mol": 328}
{"radical": "[C]#Cc1ccc(C(N)=O)cn1", "anion": "[C-]#Cc1ccc(C(N)=O)cn1", "electron_affinity_kj_per_mol": 355}